# Bond strengths (calculated, isolated molecules, 298.15 K, machine-learned potential, ±2 kJ/mol)

## O=C(NCCO)NCCc1ccccc1

bond	radicals formed	bond dissociation enthalpy (kJ/mol)
C-N	O=[C]NCCc1ccccc1 + [NH]CCO	398
C-N	[NH]C(=O)NCCc1ccccc1 + [CH2]CO	390
C-C	[CH2]NC(=O)NCCc1ccccc1 + [CH2]O	346
C-O	[CH2]CNC(=O)NCCc1ccccc1 + [OH]	405
C-N	O=[C]NCCO + [NH]CCc1ccccc1	404
C-N	[NH]C(=O)NCCO + [CH2]Cc1ccccc1	393
C-C	[CH2]NC(=O)NCCO + [CH2]c1ccccc1	306
C-C	[CH2]CNC(=O)NCCO + [c]1ccccc1	440
N-H	O=C([N]CCO)NCCc1ccccc1 + [H]	428
C-H	O=C(N[CH]CO)NCCc1ccccc1 + [H]	395
C-H	O=C(NC[CH]O)NCCc1ccccc1 + [H]	386
O-H	[O]CCNC(=O)NCCc1ccccc1 + [H]	442
N-H	O=C([N]CCc1ccccc1)NCCO + [H]	429
C-H	O=C(N[CH]Cc1ccccc1)NCCO + [H]	396
C-H	O=C(NC[CH]c1ccccc1)NCCO + [H]	379
C-H	O=C(NCCO)NCCc1[c]cccc1 + [H]	471
C-H	O=C(NCCO)NCCc1c[c]ccc1 + [H]	471
C-H	O=C(NCCO)NCCc1cc[c]cc1 + [H]	473

## O=C(NCCO)NC[N+](=O)[O-]

bond	radicals formed	bond dissociation enthalpy (kJ/mol)
C-N	O=[C]NC[N+](=O)[O-] + [NH]CCO	417
C-N	[NH]C(=O)NC[N+](=O)[O-] + [CH2]CO	406
C-C	[CH2]NC(=O)NC[N+](=O)[O-] + [CH2]O	354
C-O	[CH2]CNC(=O)NC[N+](=O)[O-] + [OH]	411
C-N	O=[C]NCCO + [NH]C[N+](=O)[O-]	406
C-N	[NH]C(=O)NCCO + [CH2][N+](=O)[O-]	398
N-H	O=C([N]CCO)NC[N+](=O)[O-] + [H]	444
C-H	O=C(N[CH]CO)NC[N+](=O)[O-] + [H]	405
C-H	O=C(NC[CH]O)NC[N+](=O)[O-] + [H]	395
O-H	[O]CCNC(=O)NC[N+](=O)[O-] + [H]	449
N-H	O=C([N]C[N+](=O)[O-])NCCO + [H]	457
C-H	O=C(N[CH][N+](=O)[O-])NCCO + [H]	375
C-N	[CH2]NC(=O)NCCO + O=[N+][O-]	244

## O=C(NCCc1ccccc1)NCC(F)(F)F

bond	radicals formed	bond dissociation enthalpy (kJ/mol)
C-N	O=[C]NCC(F)(F)F + [NH]CCc1ccccc1	409
C-N	[NH]C(=O)NCC(F)(F)F + [CH2]Cc1ccccc1	396
C-C	[CH2]NC(=O)NCC(F)(F)F + [CH2]c1ccccc1	310
C-C	[CH2]CNC(=O)NCC(F)(F)F + [c]1ccccc1	442
C-N	O=[C]NCCc1ccccc1 + [NH]CC(F)(F)F	402
C-N	[NH]C(=O)NCCc1ccccc1 + [CH2]C(F)(F)F	389
C-C	[CH2]NC(=O)NCCc1ccccc1 + F[C](F)F	393
C-F	O=C(NCCc1ccccc1)NC[C](F)F + [F]	537
N-H	O=C([N]CCc1ccccc1)NCC(F)(F)F + [H]	437
C-H	O=C(N[CH]Cc1ccccc1)NCC(F)(F)F + [H]	400
C-H	O=C(NC[CH]c1ccccc1)NCC(F)(F)F + [H]	381
C-H	O=C(NCCc1[c]cccc1)NCC(F)(F)F + [H]	473
C-H	O=C(NCCc1c[c]ccc1)NCC(F)(F)F + [H]	472
C-H	O=C(NCCc1cc[c]cc1)NCC(F)(F)F + [H]	473
N-H	O=C([N]CC(F)(F)F)NCCc1ccccc1 + [H]	433
C-H	O=C(N[CH]C(F)(F)F)NCCc1ccccc1 + [H]	400

## O=C(NCCl)NCC1CC1

bond	radicals formed	bond dissociation enthalpy (kJ/mol)
C-N	O=[C]NCC1CC1 + [NH]CCl	395
C-N	[NH]C(=O)NCC1CC1 + [CH2]Cl	378
C-Cl	[CH2]NC(=O)NCC1CC1 + [Cl]	333
C-N	O=[C]NCCl + [NH]CC1CC1	404
C-N	[NH]C(=O)NCCl + [CH2]C1CC1	377
C-C	[CH2]NC(=O)NCCl + [CH]1CC1	392
N-H	O=C([N]CCl)NCC1CC1 + [H]	438
C-H	O=C(N[CH]Cl)NCC1CC1 + [H]	402
N-H	O=C([N]CC1CC1)NCCl + [H]	437
C-H	O=C(N[CH]C1CC1)NCCl + [H]	392
C-H	O=C(NCCl)NC[C]1CC1 + [H]	449
C-H	O=C(NCCl)NCC1[CH]C1 + [H]	456

## O=C(NCF)NCS

bond	radicals formed	bond dissociation enthalpy (kJ/mol)
C-N	O=[C]NCS + [NH]CF	400
C-N	[NH]C(=O)NCS + [CH2]F	407
C-F	[CH2]NC(=O)NCS + [F]	462
C-N	O=[C]NCF + [NH]CS	402
C-N	[NH]C(=O)NCF + [CH2]S	365
C-S	[CH2]NC(=O)NCF + [SH]	294
N-H	O=C([N]CF)NCS + [H]	441
C-H	O=C(N[CH]F)NCS + [H]	415
N-H	O=C([N]CS)NCF + [H]	431
C-H	O=C(N[CH]S)NCF + [H]	394
S-H	O=C(NCF)NC[S] + [H]	371

## O=C(NCO)NCC(F)(F)F

bond	radicals formed	bond dissociation enthalpy (kJ/mol)
C-N	O=[C]NCC(F)(F)F + [NH]CO	408
C-N	[NH]C(=O)NCC(F)(F)F + [CH2]O	397
C-O	[CH2]NC(=O)NCC(F)(F)F + [OH]	395
C-N	O=[C]NCO + [NH]CC(F)(F)F	406
C-N	[NH]C(=O)NCO + [CH2]C(F)(F)F	390
C-C	[CH2]NC(=O)NCO + F[C](F)F	389
C-F	O=C(NCO)NC[C](F)F + [F]	534
N-H	O=C([N]CO)NCC(F)(F)F + [H]	440
C-H	O=C(N[CH]O)NCC(F)(F)F + [H]	405
O-H	[O]CNC(=O)NCC(F)(F)F + [H]	452
N-H	O=C([N]CC(F)(F)F)NCO + [H]	437
C-H	O=C(N[CH]C(F)(F)F)NCO + [H]	398

## O=C(NCO)NCC1CC1

bond	radicals formed	bond dissociation enthalpy (kJ/mol)
C-N	O=[C]NCC1CC1 + [NH]CO	403
C-N	[NH]C(=O)NCC1CC1 + [CH2]O	393
C-O	[CH2]NC(=O)NCC1CC1 + [OH]	395
C-N	O=[C]NCO + [NH]CC1CC1	405
C-N	[NH]C(=O)NCO + [CH2]C1CC1	376
C-C	[CH2]NC(=O)NCO + [CH]1CC1	389
N-H	O=C([N]CO)NCC1CC1 + [H]	436
C-H	O=C(N[CH]O)NCC1CC1 + [H]	398
O-H	[O]CNC(=O)NCC1CC1 + [H]	453
N-H	O=C([N]CC1CC1)NCO + [H]	436
C-H	O=C(N[CH]C1CC1)NCO + [H]	387
C-H	O=C(NCO)NC[C]1CC1 + [H]	446
C-H	O=C(NCO)NCC1[CH]C1 + [H]	455

## O=C(NCS)NCBr

bond	radicals formed	bond dissociation enthalpy (kJ/mol)
C-N	O=[C]NCBr + [NH]CS	405
C-N	[NH]C(=O)NCBr + [CH2]S	365
C-S	[CH2]NC(=O)NCBr + [SH]	294
C-N	O=[C]NCS + [NH]CBr	403
C-N	[NH]C(=O)NCS + [CH2]Br	386
C-Br	[CH2]NC(=O)NCS + [Br]	274
N-H	O=C([N]CS)NCBr + [H]	429
C-H	O=C(N[CH]S)NCBr + [H]	391
S-H	O=C(NC[S])NCBr + [H]	371
N-H	O=C([N]CBr)NCS + [H]	437
C-H	O=C(N[CH]Br)NCS + [H]	405